Calculated bonds broken and formed (isolated molecules, 298.15 K, bond dissociation enthalpies in kcal/mol, ±0.5 kcal/mol)

C=CC(CC)CO + ammonia (N) → methylamine (CN) + C=CC(C)CO: ΔH 10.9 kcal/mol
  broken: C-C in C=CC(CC)CO 90.0, N-H in ammonia (N) 107.2
  formed: C-N in methylamine (CN) 84.2, C-H in C=CC(C)CO 102.1

C=CC(CO)CS(C)(=O)=O + hydrogen ([H][H]) → C=CCCO + dimethyl sulfone (CS(C)(=O)=O): ΔH -7.8 kcal/mol
  broken: C-C in C=CC(CO)CS(C)(=O)=O 80.3, H-H in hydrogen ([H][H]) 104.1
  formed: C-H in C=CCCO 87.6, C-H in dimethyl sulfone (CS(C)(=O)=O) 104.6

C=CCC(CO)CC(=O)OC + hydrogen peroxide (OO) → C=CCC(O)CO + COC(=O)CO: ΔH -53.7 kcal/mol
  broken: C-C in C=CCC(CO)CC(=O)OC 85.7, O-O in hydrogen peroxide (OO) 50.1
  formed: C-O in C=CCC(O)CO 98.6, C-O in COC(=O)CO 90.9